Computed acidities (isolated molecules, 298.15 K, ±3 kJ/mol):

Cc1csc(C#N)c1N=Cc1csc(O)n1

ion formed,atom,deprotonation enthalpy (kJ/mol)
Cc1csc(C#N)c1N=Cc1csc([O-])n1,O,1336.6

Cc1csc(C(=O)Cn2nnc3c(F)cccc32)c1

ion formed,atom,deprotonation enthalpy (kJ/mol)
Cc1csc(C(=O)[CH-]n2nnc3c(F)cccc32)c1,C,1412.4

Cc1csc(C(=O)O)c1N

ion formed,atom,deprotonation enthalpy (kJ/mol)
Cc1csc(C(=O)[O-])c1N,O,1415.7
Cc1csc(C(=O)O)c1[NH-],N,1476.7